## Enthalpies of homolysis (calculated, isolated molecules, 298.15 K, from a machine-learned potential, ±2 kJ/mol)

### C1Cc2nn[nH]c2C1

bond	radicals formed	enthalpy of homolysis (kJ/mol)
N-H	C1CC2=C(C1)N=N[N]2 + [H]	420
C-H	[CH]1Cc2nn[nH]c2C1 + [H]	406
C-H	[CH]1CCc2[nH]nnc21 + [H]	379
C-H	[CH]1CCc2nn[nH]c21 + [H]	363

### O=CCOc1cccc(Cc2ccccc2)c1

bond	radicals formed	enthalpy of homolysis (kJ/mol)
C-H	O=CCOc1cc[c]c(Cc2ccccc2)c1 + [H]	476
C-H	O=CCOc1[c]ccc(Cc2ccccc2)c1 + [H]	474
C-H	O=CCOc1cccc(Cc2cc[c]cc2)c1 + [H]	472
C-H	O=CCOc1cccc(Cc2[c]cccc2)c1 + [H]	472
C-H	O=CCOc1cccc(Cc2c[c]ccc2)c1 + [H]	471
C-H	O=CCOc1c[c]cc(Cc2ccccc2)c1 + [H]	471
C-H	O=CCOc1[c]c(Cc2ccccc2)ccc1 + [H]	468
C-O	[O]CC=O + [c]1cccc(Cc2ccccc2)c1	427
C-C	O=CCOc1c[c]ccc1 + [CH2]c1ccccc1	382
C-C	[CH2]c1cccc(OCC=O)c1 + [c]1ccccc1	380
C-H	O=[C]COc1cccc(Cc2ccccc2)c1 + [H]	375
C-H	O=C[CH]Oc1cccc(Cc2ccccc2)c1 + [H]	356
C-H	O=CCOc1cccc([CH]c2ccccc2)c1 + [H]	346
C-C	[CH]=O + [CH2]Oc1cccc(Cc2ccccc2)c1	332
C-O	[CH2]C=O + [O]c1cccc(Cc2ccccc2)c1	240